Electron affinities of radicals, calculated (isolated molecules, 298.15 K, ±0.02 eV):

radical                         anion                            electron affinity (eV)
[CH2]C(=O)COC(=O)OCN(C)C        [CH2-]C(=O)COC(=O)OCN(C)C        2.128
CC(=O)[CH]OC(=O)OCN(C)C         CC(=O)[CH-]OC(=O)OCN(C)C         1.844
[CH2]C(=O)COC(=O)OC[Si](C)(C)C  [CH2-]C(=O)COC(=O)OC[Si](C)(C)C  2.139
CC(=O)[CH]OC(=O)OC[Si](C)(C)C   CC(=O)[CH-]OC(=O)OC[Si](C)(C)C   2.102